## Calculated effects of one substituent (isolated molecules, 298.15 K, machine-learned potential, ±2 kJ/mol)

### Bond dissociation enthalpy

substituent: molecule; product; bond dissociation enthalpy (kJ/mol)
acetamido: CC(=O)NC(C)CCBr; C[C](CCBr)NC(C)=O + [H]; 399
formyl: CC(C=O)CCBr; C[C](C=O)CCBr + [H]; 363
methoxycarbonyl: COC(=O)C(C)CCBr; COC(=O)[C](C)CCBr + [H]; 382
bromo: CC(Br)CCBr; C[C](Br)CCBr + [H]; 410
aminomethyl: CC(CN)CCBr; C[C](CN)CCBr + [H]; 406
methylsulfonyl: CC(CCBr)S(C)(=O)=O; C[C](CCBr)S(C)(=O)=O + [H]; 408
mercapto: CC(S)CCBr; C[C](S)CCBr + [H]; 391
acetoxy: CC(=O)OC(C)CCBr; C[C](CCBr)OC(C)=O + [H]; 419
dimethoxyphosphoryl: COP(=O)(OC)C(C)CCBr; COP(=O)(OC)[C](C)CCBr + [H]; 395
cyano: CC(C#N)CCBr; C[C](C#N)CCBr + [H]; 383
fluoro: CC(F)CCBr; C[C](F)CCBr + [H]; 414
phenyl: CC(CCBr)c1ccccc1; C[C](CCBr)c1ccccc1 + [H]; 368
tert-butyl: CC(CCBr)C(C)(C)C; C[C](CCBr)C(C)(C)C + [H]; 403
nitro: CC(CCBr)[N+](=O)[O-]; C[C](CCBr)[N+](=O)[O-] + [H]; 396
ethyl: CCC(C)CCBr; CC[C](C)CCBr + [H]; 406
methylthio: CSC(C)CCBr; CS[C](C)CCBr + [H]; 386
carbamoyl: CC(CCBr)C(N)=O; C[C](CCBr)C(N)=O + [H]; 392
methyl: CC(C)CCBr; C[C](C)CCBr + [H]; 405
methoxy: COC(C)CCBr; CO[C](C)CCBr + [H]; 401
dimethylamino: CC(CCBr)N(C)C; C[C](CCBr)N(C)C + [H]; 384
vinyl: C=CC(C)CCBr; C=C[C](C)CCBr + [H]; 351
chloro: CC(Cl)CCBr; C[C](Cl)CCBr + [H]; 407
isopropyl: CC(C)C(C)CCBr; C[C](CCBr)C(C)C + [H]; 404
acetyl: CC(=O)C(C)CCBr; C[C](CCBr)C(C)=O + [H]; 373
hydroxymethyl: CC(CO)CCBr; C[C](CO)CCBr + [H]; 410
H: CCCCBr; C[CH]CCBr + [H]; 414
benzyl: CC(CCBr)Cc1ccccc1; C[C](CCBr)Cc1ccccc1 + [H]; 404
carboxy: CC(CCBr)C(=O)O; C[C](CCBr)C(=O)O + [H]; 383
cyclopropyl: CC(CCBr)C1CC1; C[C](CCBr)C1CC1 + [H]; 403
trifluoromethyl: CC(CCBr)C(F)(F)F; C[C](CCBr)C(F)(F)F + [H]; 417
amino: CC(N)CCBr; C[C](N)CCBr + [H]; 385
hydroxy: CC(O)CCBr; C[C](O)CCBr + [H]; 395
ethynyl: C#CC(C)CCBr; C#C[C](C)CCBr + [H]; 368

carboxy: NCc1ccc(C(=O)O)o1; NCc1[c]cc(C(=O)O)o1 + [H]; 503
amino: NCc1ccc(N)o1; NCc1[c]cc(N)o1 + [H]; 500
tert-butyl: CC(C)(C)c1ccc(CN)o1; CC(C)(C)c1c[c]c(CN)o1 + [H]; 500
hydroxymethyl: NCc1ccc(CO)o1; NCc1[c]cc(CO)o1 + [H]; 501
ethyl: CCc1ccc(CN)o1; CCc1c[c]c(CN)o1 + [H]; 500
H: NCc1ccco1; NCc1[c]cco1 + [H]; 502
methoxy: COc1ccc(CN)o1; COc1c[c]c(CN)o1 + [H]; 500
benzyl: NCc1ccc(Cc2ccccc2)o1; NCc1[c]cc(Cc2ccccc2)o1 + [H]; 500
acetoxy: CC(=O)Oc1ccc(CN)o1; CC(=O)Oc1c[c]c(CN)o1 + [H]; 501
vinyl: C=Cc1ccc(CN)o1; C=Cc1c[c]c(CN)o1 + [H]; 501
trifluoromethyl: NCc1ccc(C(F)(F)F)o1; NCc1[c]cc(C(F)(F)F)o1 + [H]; 504
chloro: NCc1ccc(Cl)o1; NCc1[c]cc(Cl)o1 + [H]; 502
methylsulfonyl: CS(=O)(=O)c1ccc(CN)o1; CS(=O)(=O)c1c[c]c(CN)o1 + [H]; 503
formyl: NCc1ccc(C=O)o1; NCc1[c]cc(C=O)o1 + [H]; 502
ethynyl: C#Cc1ccc(CN)o1; C#Cc1c[c]c(CN)o1 + [H]; 502
nitro: NCc1ccc([N+](=O)[O-])o1; NCc1[c]cc([N+](=O)[O-])o1 + [H]; 504
bromo: NCc1ccc(Br)o1; NCc1[c]cc(Br)o1 + [H]; 501
carbamoyl: NCc1ccc(C(N)=O)o1; NCc1[c]cc(C(N)=O)o1 + [H]; 502
acetamido: CC(=O)Nc1ccc(CN)o1; CC(=O)Nc1c[c]c(CN)o1 + [H]; 501
acetyl: CC(=O)c1ccc(CN)o1; CC(=O)c1c[c]c(CN)o1 + [H]; 502
cyano: N#Cc1ccc(CN)o1; N#Cc1c[c]c(CN)o1 + [H]; 504
isopropyl: CC(C)c1ccc(CN)o1; CC(C)c1c[c]c(CN)o1 + [H]; 499
dimethylamino: CN(C)c1ccc(CN)o1; CN(C)c1c[c]c(CN)o1 + [H]; 499
methylthio: CSc1ccc(CN)o1; CSc1c[c]c(CN)o1 + [H]; 500
phenyl: NCc1ccc(-c2ccccc2)o1; NCc1[c]cc(-c2ccccc2)o1 + [H]; 501
methoxycarbonyl: COC(=O)c1ccc(CN)o1; COC(=O)c1c[c]c(CN)o1 + [H]; 502
mercapto: NCc1ccc(S)o1; NCc1[c]cc(S)o1 + [H]; 501
fluoro: NCc1ccc(F)o1; NCc1[c]cc(F)o1 + [H]; 501
methyl: Cc1ccc(CN)o1; Cc1c[c]c(CN)o1 + [H]; 501
cyclopropyl: NCc1ccc(C2CC2)o1; NCc1[c]cc(C2CC2)o1 + [H]; 498
hydroxy: NCc1ccc(O)o1; NCc1[c]cc(O)o1 + [H]; 500
aminomethyl: NCc1ccc(CN)o1; NCc1[c]cc(CN)o1 + [H]; 500

### Esterification with methanol with CO

substituent: molecule; product; reaction enthalpy (kJ/mol)
mercapto: O=C(O)C(NS)B(O)O; COC(=O)C(NS)B(O)O + O; -19
acetyl: CC(=O)NC(B(O)O)C(=O)O; COC(=O)C(NC(C)=O)B(O)O + O; -23
dimethylamino: CN(C)NC(B(O)O)C(=O)O; COC(=O)C(NN(C)C)B(O)O + O; -6
formyl: O=CNC(B(O)O)C(=O)O; COC(=O)C(NC=O)B(O)O + O; -23
methylsulfonyl: CS(=O)(=O)NC(B(O)O)C(=O)O; COC(=O)C(NS(C)(=O)=O)B(O)O + O; -23
fluoro: O=C(O)C(NF)B(O)O; COC(=O)C(NF)B(O)O + O; -23
4-methylphenyl: Cc1ccc(NC(B(O)O)C(=O)O)cc1; COC(=O)C(Nc1ccc(C)cc1)B(O)O + O; -5
trifluoromethoxy: O=C(O)C(NOC(F)(F)F)B(O)O; COC(=O)C(NOC(F)(F)F)B(O)O + O; -23
2-thienyl: O=C(O)C(Nc1cccs1)B(O)O; COC(=O)C(Nc1cccs1)B(O)O + O; -23
H: NC(B(O)O)C(=O)O; COC(=O)C(N)B(O)O + O; -7
ethyl: CCNC(B(O)O)C(=O)O; CCNC(B(O)O)C(=O)OC + O; -8